Conformers of CC(=O)NCN(C)/C=C/c1ccco1 (computed, isolated molecules, atoms numbered as in the SMILES, hydrogens last, ±0.1 kcal/mol)

conformer	shape	relative energy (kcal/mol)
1	C1-C2-N4-C5 -173°; C2-N4-C5-N6 94°; N4-C5-N6-C7 -67°; C5-N6-C8-C9 -149°; C8-C9-C10-C11 180°	0.00
2	C1-C2-N4-C5 174°; C2-N4-C5-N6 -97°; N4-C5-N6-C7 72°; C5-N6-C8-C9 -10°; C8-C9-C10-C11 180°	1.09
3	C1-C2-N4-C5 177°; C2-N4-C5-N6 -95°; N4-C5-N6-C7 68°; C5-N6-C8-C9 148°; C8-C9-C10-C11 -21°	1.25
4	C1-C2-N4-C5 173°; C2-N4-C5-N6 -94°; N4-C5-N6-C7 67°; C5-N6-C8-C9 147°; C8-C9-C10-C11 -22°	1.26